**Vibrations, calculated (isolated molecules, harmonic)**

CN(C)C/C(O)=C/C(N)=O, C6H12N2O2

Harmonic vibrations (cm^-1): 62, 78, 110, 129, 162, 191, 253, 255, 271, 340, 378, 399, 416, 503, 545, 551, 591, 702, 769, 809, 887, 937, 939, 993, 1005, 1070, 1081, 1093, 1125, 1181, 1186, 1212, 1300, 1314, 1336, 1390, 1441, 1444, 1468, 1484, 1490, 1494, 1505, 1511, 1520, 1623, 1687, 1710, 2946, 2950, 2954, 3063, 3080, 3084, 3128, 3134, 3220, 3225, 3616, 3757
Zero-point energy: 5.090 eV
Entropy at 298.15 K (vibrations below 60 cm^-1 counted as 60): 433.0 J/(mol K)
Rotational constants (GHz): 2.567, 0.688, 0.597

CN(C)C/C(O)=C\C(N)=O, C6H12N2O2

Harmonic vibrations (cm^-1): 44, 67, 100, 140, 186, 218, 240, 254, 274, 318, 388, 417, 422, 440, 515, 540, 608, 680, 754, 820, 842, 859, 892, 985, 999, 1063, 1072, 1088, 1126, 1180, 1210, 1225, 1291, 1302, 1317, 1370, 1382, 1448, 1469, 1478, 1494, 1495, 1508, 1511, 1521, 1625, 1700, 1750, 2977, 2981, 3051, 3086, 3087, 3097, 3129, 3133, 3186, 3467, 3610, 3748
Zero-point energy: 5.094 eV
Entropy at 298.15 K (vibrations below 60 cm^-1 counted as 60): 434.3 J/(mol K)
Rotational constants (GHz): 2.561, 0.701, 0.620

CN(C)C/C(O)=C/[N+](=O)[O-], C5H10N2O3

Harmonic vibrations (cm^-1): 61, 78, 114, 123, 202, 252, 257, 285, 339, 375, 398, 441, 517, 574, 601, 758, 790, 809, 878, 888, 957, 1001, 1023, 1071, 1083, 1125, 1179, 1187, 1212, 1304, 1314, 1320, 1356, 1400, 1446, 1465, 1481, 1490, 1495, 1506, 1510, 1520, 1581, 1685, 2953, 2957, 2960, 3068, 3085, 3089, 3132, 3135, 3296, 3370
Zero-point energy: 4.432 eV
Entropy at 298.15 K (vibrations below 60 cm^-1 counted as 60): 418.3 J/(mol K)
Rotational constants (GHz): 2.575, 0.713, 0.617

CN(C)C/C(O)=C\[N+](=O)[O-], C5H10N2O3

Harmonic vibrations (cm^-1): 40, 83, 102, 146, 199, 227, 252, 272, 337, 407, 428, 434, 453, 518, 658, 746, 775, 814, 866, 878, 894, 994, 1040, 1067, 1073, 1127, 1182, 1209, 1251, 1298, 1316, 1322, 1362, 1400, 1449, 1453, 1466, 1490, 1496, 1509, 1512, 1522, 1557, 1715, 2987, 2989, 3056, 3090, 3093, 3106, 3132, 3138, 3270, 3367
Zero-point energy: 4.437 eV
Entropy at 298.15 K (vibrations below 60 cm^-1 counted as 60): 418.8 J/(mol K)
Rotational constants (GHz): 2.718, 0.706, 0.631

CN(C)C/C(O)=C/c1ccc(C#N)cc1, C12H14N2O

Harmonic vibrations (cm^-1): 31, 43, 67, 84, 114, 141, 171, 213, 248, 252, 271, 301, 316, 393, 402, 409, 426, 465, 491, 548, 551, 593, 651, 692, 715, 742, 760, 817, 850, 856, 866, 886, 928, 976, 996, 1015, 1039, 1063, 1072, 1124, 1136, 1178, 1179, 1199, 1215, 1228, 1237, 1301, 1310, 1317, 1345, 1377, 1398, 1418, 1447, 1450, 1472, 1491, 1493, 1509, 1509, 1521, 1547, 1598, 1655, 1745, 2276, 2969, 2972, 2989, 3058, 3087, 3089, 3132, 3135, 3175, 3181, 3202, 3207, 3246, 3583
Zero-point energy: 6.519 eV
Entropy at 298.15 K (vibrations below 60 cm^-1 counted as 60): 501.1 J/(mol K)
Rotational constants (GHz): 2.390, 0.208, 0.201